Isomers, calculated (isolated molecules, 298.15 K, ±0.5 kcal/mol):

C17H32N2O2S2:

| isomer | relative enthalpy (kcal/mol) |
| --- | --- |
| CS[C@]12CCCC[C@H]1[C@H](S(=O)(=O)[C@@H]1NCC[C@@H]1C)CNCCC2 | 11.2 |
| CS[C@]12CCCC[C@@H]1[C@H](S(=O)(=O)[C@H]1NCC[C@H]1C)CNCCC2 | 11.2 |
| CS[C@]12CCCC[C@H]1[C@H](S(=O)(=O)[C@H]1NCC[C@H]1C)CNCCC2 | 7.8 |
| CS[C@]12CCCC[C@H]1[C@@H](S(=O)(=O)[C@@H]1NCC[C@@H]1C)CNCCC2 | 0.0 |

C4H4F2N4O3S:

| isomer | relative enthalpy (kcal/mol) |
| --- | --- |
| O=[N+]([O-])[C@H](COc1nnns1)C(F)F | 73.6 |
| NS(=O)(=O)c1cnc(C(O)(F)F)nn1 | 0.0 |